# Reaction enthalpies from bond strengths (calculated, isolated molecules, 298.15 K, bond dissociation enthalpies in kcal/mol, ±0.6 kcal/mol)

CC(=O)NCOc1cccc(CN)c1 + O -> CC(=O)O + NCOc1cccc(CN)c1: ΔH 3.9 kcal/mol
  broken: C-N in CC(=O)NCOc1cccc(CN)c1 98.0, O-H in O 118.6
  formed: C-O in CC(=O)O 109.3, N-H in NCOc1cccc(CN)c1 103.4